## Bond dissociation enthalpies (computed, gas phase, 298.15 K, some bonds left out, ±2 kJ/mol)

### CS(=O)(=O)c1nc2ccc(F)cc2[nH]1

bond: radicals formed | bond dissociation enthalpy (kJ/mol)
- C-S: [CH3] + O=[S](=O)c1nc2ccc(F)cc2[nH]1 | 311.8
- C-S: C[S](=O)=O + Fc1ccc2n[c][nH]c2c1 | 348.1
- C-F: CS(=O)(=O)c1nc2cc[c]cc2[nH]1 + [F] | 527.7
- C-H: [CH2]S(=O)(=O)c1nc2ccc(F)cc2[nH]1 + [H] | 438.6
- C-H: CS(=O)(=O)c1nc2[c]cc(F)cc2[nH]1 + [H] | 482.4
- C-H: CS(=O)(=O)c1nc2c[c]c(F)cc2[nH]1 + [H] | 484.2
- C-H: CS(=O)(=O)c1nc2ccc(F)[c]c2[nH]1 + [H] | 488.5
- N-H: CS(=O)(=O)C1=Nc2ccc(F)cc2[N]1 + [H] | 436.4

### O=Cc1cccc(C(=O)CCO)c1

- C-C: [CH]=O + O=C(CCO)c1c[c]ccc1 | 413.2
- C-C: O=Cc1c[c]ccc1 + O=[C]CCO | 414.3
- C-C: O=[C]c1cccc(C=O)c1 + [CH2]CO | 365.5
- C-C: [CH2]C(=O)c1cccc(C=O)c1 + [CH2]O | 348.4
- C-O: [CH2]CC(=O)c1cccc(C=O)c1 + [OH] | 402.6
- C-H: O=[C]c1cccc(C(=O)CCO)c1 + [H] | 381.8
- C-H: O=Cc1[c]ccc(C(=O)CCO)c1 + [H] | 475.3
- C-H: O=Cc1c[c]cc(C(=O)CCO)c1 + [H] | 473.8
- C-H: O=Cc1cc[c]c(C(=O)CCO)c1 + [H] | 469.8
- C-H: O=Cc1cccc(C(=O)[CH]CO)c1 + [H] | 394.0
- C-H: O=Cc1cccc(C(=O)C[CH]O)c1 + [H] | 398.4
- O-H: [O]CCC(=O)c1cccc(C=O)c1 + [H] | 450.2
- C-H: O=Cc1[c]c(C(=O)CCO)ccc1 + [H] | 472.4

### CN=CCc1ccc(C)cc1

- C-N: [CH3] + Cc1ccc(CC=[N])cc1 | 311.3
- C-C: [CH]=NC + [CH2]c1ccc(C)cc1 | 324.7
- C-C: [CH2]C=NC + Cc1cc[c]cc1 | 384.2
- C-C: CN=CCc1cc[c]cc1 + [CH3] | 432.3
- C-H: [CH2]N=CCc1ccc(C)cc1 + [H] | 372.8
- C-H: CN=[C]Cc1ccc(C)cc1 + [H] | 408.2
- C-H: CN=C[CH]c1ccc(C)cc1 + [H] | 350.0
- C-H: CN=CCc1[c]cc(C)cc1 + [H] | 470.7
- C-H: CN=CCc1c[c]c(C)cc1 + [H] | 470.0
- C-H: [CH2]c1ccc(CC=NC)cc1 + [H] | 373.8

### C=Cc1cccc(-c2ccccc2)c1C1CC1

- C-C: [CH]=C + [c]1cccc(-c2ccccc2)c1C1CC1 | 473.3
- C-C: C=Cc1ccc[c]c1C1CC1 + [c]1ccccc1 | 483.7
- C-C: C=Cc1[c]c(-c2ccccc2)ccc1 + [CH]1CC1 | 454.7
- C-H: [CH]=Cc1cccc(-c2ccccc2)c1C1CC1 + [H] | 464.0
- C-H: C=[C]c1cccc(-c2ccccc2)c1C1CC1 + [H] | 426.0
- C-H: C=Cc1[c]ccc(-c2ccccc2)c1C1CC1 + [H] | 469.1
- C-H: C=Cc1c[c]cc(-c2ccccc2)c1C1CC1 + [H] | 471.2
- C-H: C=Cc1cc[c]c(-c2ccccc2)c1C1CC1 + [H] | 471.7
- C-H: C=Cc1cccc(-c2[c]cccc2)c1C1CC1 + [H] | 471.8
- C-H: C=Cc1cccc(-c2c[c]ccc2)c1C1CC1 + [H] | 470.7
- C-H: C=Cc1cccc(-c2cc[c]cc2)c1C1CC1 + [H] | 472.1
- C-H: C=Cc1cccc(-c2ccccc2)c1[C]1CC1 + [H] | 400.9
- C-H: C=Cc1cccc(-c2ccccc2)c1C1[CH]C1 + [H] | 456.0

### C#Cc1nnn(CC(=O)c2cnsc2C(=O)OC)n1

- C-C: [C]#C + COC(=O)c1sncc1C(=O)Cn1n[c]nn1 | 609.5
- C-N: C#CC1=N[N]N=N1 + [CH2]C(=O)c1cnsc1C(=O)OC | 372.8
- C-C: C#Cc1nnn([CH2])n1 + COC(=O)c1sncc1[C]=O | 332.5
- C-C: C#Cc1nnn(C[C]=O)n1 + COC(=O)c1[c]cns1 | 432.4
- C-C: C#Cc1nnn(CC(=O)c2[c]snc2)n1 + CO[C]=O | 455.6
- C-O: C#Cc1nnn(CC(=O)c2cnsc2[C]=O)n1 + C[O] | 431.8
- C-O: C#Cc1nnn(CC(=O)c2cnsc2C([O])=O)n1 + [CH3] | 388.3
- C-H: [C]#Cc1nnn(CC(=O)c2cnsc2C(=O)OC)n1 + [H] | 563.0
- C-H: C#Cc1nnn([CH]C(=O)c2cnsc2C(=O)OC)n1 + [H] | 382.6
- C-H: C#Cc1nnn(CC(=O)c2[c]nsc2C(=O)OC)n1 + [H] | 472.6
- C-H: C#Cc1nnn(CC(=O)c2cnsc2C(=O)O[CH2])n1 + [H] | 420.5

### N#CCNCC#N

- C-C: [C]#N + [CH2]NCC#N | 465.9
- C-N: [CH2]C#N + N#CC[NH] | 315.3
- C-H: N#C[CH]NCC#N + [H] | 357.1
- N-H: N#CC[N]CC#N + [H] | 415.2

### CC1CCCC([N+](=O)[O-])O1

- C-C: [CH3] + O=[N+]([O-])C1CCC[CH]O1 | 379.0
- C-H: [CH2]C1CCCC([N+](=O)[O-])O1 + [H] | 432.1
- C-H: C[C]1CCCC([N+](=O)[O-])O1 + [H] | 403.1
- C-H: CC1[CH]CCC([N+](=O)[O-])O1 + [H] | 421.7
- C-H: CC1C[CH]CC([N+](=O)[O-])O1 + [H] | 417.1
- C-N: CC1CCC[CH]O1 + O=[N+][O-] | 252.8

### C=CC1COC(Br)C1

- C-C: [CH]=C + BrC1C[CH]CO1 | 414.8
- C-Br: C=CC1C[CH]OC1 + [Br] | 290.6
- C-H: [CH]=CC1COC(Br)C1 + [H] | 466.9
- C-H: C=[C]C1COC(Br)C1 + [H] | 454.4
- C-H: C=C[C]1COC(Br)C1 + [H] | 350.1
- C-H: C=CC1[CH]OC(Br)C1 + [H] | 401.8
- C-H: C=CC1CO[C](Br)C1 + [H] | 405.6
- C-H: C=CC1[CH]C(Br)OC1 + [H] | 400.5